Enthalpies of isomers of C8H14O3 (calculated, gas phase, 298.15 K, ±2 kJ/mol)

isomer,enthalpy above the lowest of these (kJ/mol)
CC(=O)O[C@@H]1CCC[C@@H](C)O1,0.0
CC(=O)[C@@H]1CCC[C@H](CO)O1,72.5
CO[C@@H]1CCC[C@@H](C(C)=O)O1,90.1